## Calculated proton affinities (isolated molecules, 298.15 K, machine-learned potential, ±2 kJ/mol)

### COC(=O)c1cc(N(C)C)[nH]n1

ion formed: atom; proton affinity (kJ/mol)
COC(=O)c1cc(N(C)C)[nH][nH+]1: N; 952
COC(=[OH+])c1cc(N(C)C)[nH]n1: O; 907
COC(=O)c1cc([NH+](C)C)[nH]n1: N; 877
C[OH+]C(=O)c1cc(N(C)C)[nH]n1: O; 831

### CS(=O)(=O)C(O)C=CC(=O)C1CO1

CS(=O)(=O)C(O)C=CC(=[OH+])C1CO1: O; 845
CS(=O)(=O)C(O)C=CC(=O)C1C[OH+]1: O; 830

### COC(=O)c1nccc(C(N)=O)n1

COC(=O)c1nc(C(N)=O)cc[nH+]1: N; 901
COC(=O)c1nccc(C(N)=O)[nH+]1: N; 895
COC(=O)c1nccc(C(N)=[OH+])n1: O; 862
COC(=[OH+])c1nccc(C(N)=O)n1: O; 857
C[OH+]C(=O)c1nccc(C(N)=O)n1: O; 784

### CSCNS(=O)(=O)c1ccccc1

C[SH+]CNS(=O)(=O)c1ccccc1: S; 844
CSCNS(=O)(=[OH+])c1ccccc1: O; 842

### NC(=O)C=CC(=O)OCC(=O)O

NC(=[OH+])C=CC(=O)OCC(=O)O: O; 889
NC(=O)C=CC(=[OH+])OCC(=O)O: O; 831
NC(=O)C=CC(=O)[OH+]CC(=O)O: O; 763

### CP(C)(=O)C=CC#N

CP(C)(=[OH+])C=CC#N: O; 892
CP(C)(=O)C=CC#[NH+]: N; 792

### CC(=O)NC1NCCO1

CC(=O)NC1[NH2+]CCO1: N; 941
CC(=[OH+])NC1NCCO1: O; 937

### O=CC1CCCCCC1

[OH+]=CC1CCCCCC1: O; 814